Reaction enthalpies from bond strengths, calculated (gas phase, 298.15 K, bond dissociation enthalpies in kcal/mol, ±0.6 kcal/mol)

CC(=O)NCOC(=O)C(N)S(C)(=O)=O + Br (hydrogen bromide) -> CS(=O)(=O)C(N)C(=O)OCBr + CC(N)=O (acetamide): ΔH 6.6 kcal/mol
  broken: C-N in CC(=O)NCOC(=O)C(N)S(C)(=O)=O 98.6, Br-H in Br (hydrogen bromide) 87.2
  formed: C-Br in CS(=O)(=O)C(N)C(=O)OCBr 67.6, N-H in CC(N)=O (acetamide) 111.6